Effects of one substituent (calculated, isolated molecules, 298.15 K, ±0.7 kcal/mol):

**Addition of methanol to the carbonyl group with CO**

substituent: molecule; product; reaction enthalpy (kcal/mol)
cyano: N#Cc1cccc(C(=O)CC(N)=O)c1; COC(O)(CC(N)=O)c1cccc(C#N)c1; -12.4
chloro: NC(=O)CC(=O)c1cccc(Cl)c1; COC(O)(CC(N)=O)c1cccc(Cl)c1; -11.5
mercapto: NC(=O)CC(=O)c1cccc(S)c1; COC(O)(CC(N)=O)c1cccc(S)c1; -11.1
hydroxy: NC(=O)CC(=O)c1cccc(O)c1; COC(O)(CC(N)=O)c1cccc(O)c1; -11.0
isopropyl: CC(C)c1cccc(C(=O)CC(N)=O)c1; COC(O)(CC(N)=O)c1cccc(C(C)C)c1; -10.0
methoxy: COc1cccc(C(=O)CC(N)=O)c1; COc1cccc(C(O)(CC(N)=O)OC)c1; -10.0
methylthio: CSc1cccc(C(=O)CC(N)=O)c1; COC(O)(CC(N)=O)c1cccc(SC)c1; -10.0
dimethylamino: CN(C)c1cccc(C(=O)CC(N)=O)c1; COC(O)(CC(N)=O)c1cccc(N(C)C)c1; -9.6

**Bond dissociation enthalpy**

substituent: molecule; product; bond dissociation enthalpy (kcal/mol)
methylthio: CSc1ccccc1C=O; CSc1cc[c]cc1C=O + [H]; 112.6
H: O=Cc1ccccc1; O=Cc1c[c]ccc1 + [H]; 112.9
methoxycarbonyl: COC(=O)c1ccccc1C=O; COC(=O)c1cc[c]cc1C=O + [H]; 112.9
carboxy: O=Cc1ccccc1C(=O)O; O=Cc1c[c]ccc1C(=O)O + [H]; 113.0
trifluoromethyl: O=Cc1ccccc1C(F)(F)F; O=Cc1c[c]ccc1C(F)(F)F + [H]; 113.3
aminomethyl: NCc1ccccc1C=O; NCc1cc[c]cc1C=O + [H]; 113.3
vinyl: C=Cc1ccccc1C=O; C=Cc1cc[c]cc1C=O + [H]; 113.3
nitro: O=Cc1ccccc1[N+](=O)[O-]; O=Cc1c[c]ccc1[N+](=O)[O-] + [H]; 113.5

**Deprotonation enthalpy**

substituent: molecule; product; deprotonation enthalpy (kcal/mol)
trifluoromethyl: O=C(O)C(Cc1cccs1)C(F)(F)F; O=C([O-])C(Cc1cccs1)C(F)(F)F; 330.8
phenoxy: O=C(O)C(Cc1cccs1)Oc1ccccc1; O=C([O-])C(Cc1cccs1)Oc1ccccc1; 331.8
mercapto: O=C(O)C(S)Cc1cccs1; O=C([O-])C(S)Cc1cccs1; 332.1
chloromethyl: O=C(O)C(CCl)Cc1cccs1; O=C([O-])C(CCl)Cc1cccs1; 332.6
4-methoxyphenyl: COc1ccc(C(Cc2cccs2)C(=O)O)cc1; COc1ccc(C(Cc2cccs2)C(=O)[O-])cc1; 337.6
ethyl: CCC(Cc1cccs1)C(=O)O; CCC(Cc1cccs1)C(=O)[O-]; 340.8
H: O=C(O)CCc1cccs1; O=C([O-])CCc1cccs1; 341.2